# Tautomers, calculated (gas phase, 298.15 K, ±0.4 kcal/mol)

| tautomer A | tautomer B | ΔH (A to B) (kcal/mol) | ΔG (A to B) (kcal/mol) |
| --- | --- | --- | --- |
| Sc1ncccc1CCl | S=c1[nH]cccc1CCl | 0.7 | 1.1 |
| CN(C)CN(C)C(=O)CC(F)(F)F | CN(C)CN(C)C(O)=CC(F)(F)F | 17.7 | 18.6 |
| CC(=O)Nc1cccc([N+](=O)[O-])c1F | CC(O)=Nc1cccc([N+](=O)[O-])c1F | 10.1 | 10.7 |
| CC(=O)Nc1cccc([N+](=O)[O-])c1F | C=C(O)Nc1cccc([N+](=O)[O-])c1F | 24.6 | 25.2 |
| Oc1n[nH]nc1F | O=c1[nH][nH]nc1F | 8.7 | 9.0 |
| Oc1n[nH]nc1F | Oc1nn[nH]c1F | 7.8 | 7.8 |
| Oc1n[nH]nc1F | Oc1[nH]nnc1F | 6.9 | 6.8 |